# Bond dissociation enthalpies (calculated, gas phase, 298.15 K, some bonds left out, ±2 kJ/mol)

## O=C(O)CCOC(=O)O

| bond | radicals formed | bond dissociation enthalpy (kJ/mol) |
| --- | --- | --- |
| C-O | O=[C]OCCC(=O)O + [OH] (hydroxyl radical) | 469.2 |
| O-H | [O]C(=O)OCCC(=O)O + [H] (hydrogen atom) | 462.1 |
| O-H | [O]C(=O)CCOC(=O)O + [H] (hydrogen atom) | 462.1 |
| C-O | O=[C]CCOC(=O)O + [OH] (hydroxyl radical) | 459.3 |
| C-O | [O]CCC(=O)O + O=[C]O | 425.7 |
| C-H | O=C(O)C[CH]OC(=O)O + [H] (hydrogen atom) | 416.1 |
| C-H | O=C(O)[CH]COC(=O)O + [H] (hydrogen atom) | 402.4 |
| C-C | O=[C]O + [CH2]COC(=O)O | 389.8 |
| C-O | [CH2]CC(=O)O + [O]C(=O)O | 374.3 |
| C-C | [CH2]C(=O)O + [CH2]OC(=O)O | 360.5 |

## C#CC1CCC(=O)CC1

| bond | radicals formed | bond dissociation enthalpy (kJ/mol) |
| --- | --- | --- |
| C-H | [C]#CC1CCC(=O)CC1 + [H] (hydrogen atom) | 556.9 |
| C-C | [C]#C + O=C1CC[CH]CC1 | 521.5 |
| C-H | C#CC1[CH]CC(=O)CC1 + [H] (hydrogen atom) | 418.9 |
| C-H | C#CC1C[CH]C(=O)CC1 + [H] (hydrogen atom) | 384.8 |
| C-H | C#C[C]1CCC(=O)CC1 + [H] (hydrogen atom) | 368.2 |

## c1c[nH]c(C2CC2)n1

| bond | radicals formed | bond dissociation enthalpy (kJ/mol) |
| --- | --- | --- |
| C-H | [c]1cnc(C2CC2)[nH]1 + [H] (hydrogen atom) | 503.3 |
| C-C | [c]1ncc[nH]1 + [CH]1CC1 | 500.0 |
| C-H | [c]1c[nH]c(C2CC2)n1 + [H] (hydrogen atom) | 491.0 |
| C-H | [CH]1CC1c1ncc[nH]1 + [H] (hydrogen atom) | 455.0 |
| C-H | c1c[nH]c([C]2CC2)n1 + [H] (hydrogen atom) | 418.1 |
| N-H | C1=CN=C(C2CC2)[N]1 + [H] (hydrogen atom) | 378.1 |

## CC(C)(C)N=CC=CF

| bond | radicals formed | bond dissociation enthalpy (kJ/mol) |
| --- | --- | --- |
| C-F | [CH]=CC=NC(C)(C)C + [F] (fluorine atom) | 518.8 |
| C-H | CC(C)(C)N=CC=[C]F + [H] (hydrogen atom) | 471.6 |
| C-H | CC(C)(C)N=C[C]=CF + [H] (hydrogen atom) | 460.6 |
| C-H | [CH2]C(C)(C)N=CC=CF + [H] (hydrogen atom) | 423.9 |
| C-H | CC(C)(C)N=[C]C=CF + [H] (hydrogen atom) | 396.6 |
| C-N | C[C](C)C (tert-butyl radical) + [N]=CC=CF | 311.8 |
| C-C | [CH3] (methyl radical) + C[C](C)N=CC=CF | 281.8 |